# Electron affinities of radicals, calculated (isolated molecules, 298.15 K, from a machine-learned potential, ±0.02 eV)

radical                   anion                      electron affinity (eV)
C=C(C)CSC(=O)[CH]S(C)=O   C=C(C)CSC(=O)[CH-]S(C)=O   2.939
[CH2]S(=O)CC(=O)SCC(=C)C  C=C(C)CSC(=O)CS([CH2-])=O  2.229
C1=C(c2ccncc2)[N]N=N1     c1cc(-c2cnn[n-]2)ccn1      3.753